## Computed acidities (isolated molecules, 298.15 K, ±1.9 kJ/mol)

### O=C(O)c1ccon1

| ion formed | atom | deprotonation enthalpy (kJ/mol) |
| --- | --- | --- |
| O=C([O-])c1ccon1 | O | 1402 |

### C#Cc1cnc(C2CC2)nc1

| ion formed | atom | deprotonation enthalpy (kJ/mol) |
| --- | --- | --- |
| [C-]#Cc1cnc(C2CC2)nc1 | C | 1539 |

### C=CCC(O)CC(C)=O

| ion formed | atom | deprotonation enthalpy (kJ/mol) |
| --- | --- | --- |
| C=CCC(O)CC([CH2-])=O | C | 1484 |
| C=CCC(O)[CH-]C(C)=O | C | 1487 |
| C=CCC([O-])CC(C)=O | O | 1515 |

### CC(=O)CP(=O)(O)O

| ion formed | atom | deprotonation enthalpy (kJ/mol) |
| --- | --- | --- |
| CC(=O)CP(=O)([O-])O | O | 1361 |

### CC(=S)CC#N

| ion formed | atom | deprotonation enthalpy (kJ/mol) |
| --- | --- | --- |
| CC(=S)[CH-]C#N | C | 1352 |

### NCc1nnns1

| ion formed | atom | deprotonation enthalpy (kJ/mol) |
| --- | --- | --- |
| [NH-]Cc1nnns1 | N | 1547 |

### C=CC(=O)Cc1ccc(C(F)(F)F)cc1

| ion formed | atom | deprotonation enthalpy (kJ/mol) |
| --- | --- | --- |
| C=CC(=O)[CH-]c1ccc(C(F)(F)F)cc1 | C | 1406 |